Electron affinities of radicals (computed, isolated molecules, 298.15 K, ±2 kJ/mol)

radical: anion | electron affinity (kJ/mol)
[NH]C(=O)c1ccc2nc(O)[nH]c2c1: [NH-]C(=O)c1ccc2nc(O)[nH]c2c1 | 291
NC(=O)c1ccc2nc([O])[nH]c2c1: NC(=O)c1ccc2nc([O-])[nH]c2c1 | 298
NC(=O)c1ccc2c(c1)[N]C(O)=N2: NC(=O)c1ccc2nc(O)[n-]c2c1 | 325